Conformers, computed (isolated molecules, atoms numbered as in the SMILES, hydrogens last, ±0.1 kcal/mol)

**N[C@@]1(Cl)NC[C@@H](Oc2[nH]nnc2NC(=O)NC2CCCC2)CS1**

conformer: shape, relative energy (kcal/mol)
- 1: H24-N1-C2-Cl3 53°; C5-C6-O7-C8 -55°; C6-O7-C8-N9 -100°; N11-C12-N13-C14 56°; C12-N13-C14-O15 142°; N1 on C2 equatorial; Cl3 on C2 axial; O7 on C6 axial; hydrogen bond N4-H···O15 2.16 Å; hydrogen bond N13-H···N4 2.16 Å; hydrogen bond N16-H···N11 2.09 Å, 0.00
- 2: H24-N1-C2-Cl3 -39°; C5-C6-O7-C8 -24°; C6-O7-C8-N9 -87°; N11-C12-N13-C14 44°; C12-N13-C14-O15 153°; N1 on C2 equatorial; Cl3 on C2 axial; O7 on C6 axial; hydrogen bond N1-H···O15 1.96 Å; hydrogen bond N16-H···N11 2.03 Å, 1.17
- 3: H24-N1-C2-Cl3 55°; C5-C6-O7-C8 9°; C6-O7-C8-N9 105°; N11-C12-N13-C14 135°; C12-N13-C14-O15 -160°; N1 on C2 equatorial; Cl3 on C2 axial; O7 on C6 axial, 4.77
- 4: H24-N1-C2-Cl3 -30°; C5-C6-O7-C8 20°; C6-O7-C8-N9 92°; N11-C12-N13-C14 0°; C12-N13-C14-O15 170°; N1 on C2 equatorial; Cl3 on C2 axial; O7 on C6 axial; hydrogen bond N16-H···N11 1.95 Å, 5.23
- 5: H24-N1-C2-Cl3 58°; C5-C6-O7-C8 -28°; C6-O7-C8-N9 93°; N11-C12-N13-C14 -122°; C12-N13-C14-O15 -15°; N1 on C2 equatorial; Cl3 on C2 axial; O7 on C6 axial, 5.68

**C=C[C@@H]1CC[C@@]2([Si](C)(C)C)CCNC[C@H]12**

- 1: C1-C2-C3-C4 -125°; C5-C6-Si7-C8 92°; C5 on C6 equatorial; Si7 on C6 axial; C3 on C15 equatorial, 0.00
- 2: C1-C2-C3-C4 -22°; C5-C6-Si7-C8 -144°; C5 on C6 equatorial; Si7 on C6 axial; C3 on C15 equatorial, 0.86
- 3: C1-C2-C3-C4 -130°; C5-C6-Si7-C8 -10°, 4.46

**C=C[C@@H]1CC[C@]2([Si](C)(C)C)CCNC[C@H]12**

- 1: C1-C2-C3-C4 -124°; C5-C6-Si7-C8 -78°; C5 on C6 axial; Si7 on C6 equatorial; C3 on C15 equatorial, 0.00
- 2: C1-C2-C3-C4 -124°; C5-C6-Si7-C8 40°; C5 on C6 axial; Si7 on C6 equatorial; C3 on C15 equatorial, 0.79
- 3: C1-C2-C3-C4 -6°; C5-C6-Si7-C8 164°; C5 on C6 axial; Si7 on C6 equatorial; C3 on C15 equatorial, 1.40
- 4: C1-C2-C3-C4 -127°; C5-C6-Si7-C8 62°, 2.23
- 5: C1-C2-C3-C4 -1°; C5-C6-Si7-C8 -55°, 2.85

**C=CC[C@@H](OC(C)=O)[C@@H]1CO1**

- 1: C1-C2-C3-C4 118°; C2-C3-C4-O5 65°; C3-C4-O5-C6 -154°; C4-O5-C6-C7 -180°; C3-C4-C9-C10 143°, 0.00
- 2: C1-C2-C3-C4 -116°; C2-C3-C4-O5 63°; C3-C4-O5-C6 -102°; C4-O5-C6-C7 176°; C3-C4-C9-C10 144°, 0.27
- 3: C1-C2-C3-C4 5°; C2-C3-C4-O5 70°; C3-C4-O5-C6 -146°; C4-O5-C6-C7 179°; C3-C4-C9-C10 144°, 0.41
- 4: C1-C2-C3-C4 113°; C2-C3-C4-O5 -63°; C3-C4-O5-C6 -154°; C4-O5-C6-C7 180°; C3-C4-C9-C10 137°, 0.90
- 5: C1-C2-C3-C4 124°; C2-C3-C4-O5 -179°; C3-C4-O5-C6 -149°; C4-O5-C6-C7 -179°; C3-C4-C9-C10 153°, 1.05

**C=CC[C@@H](OC(C)=O)[C@H]1CO1**

- 1: C1-C2-C3-C4 118°; C2-C3-C4-O5 173°; C3-C4-O5-C6 -85°; C4-O5-C6-C7 -179°; C3-C4-C9-C10 94°, 0.00
- 2: C1-C2-C3-C4 -121°; C2-C3-C4-O5 -60°; C3-C4-O5-C6 -85°; C4-O5-C6-C7 -178°; C3-C4-C9-C10 91°, 0.37
- 3: C1-C2-C3-C4 115°; C2-C3-C4-O5 -57°; C3-C4-O5-C6 -79°; C4-O5-C6-C7 180°; C3-C4-C9-C10 88°, 0.82
- 4: C1-C2-C3-C4 -118°; C2-C3-C4-O5 67°; C3-C4-O5-C6 -102°; C4-O5-C6-C7 174°; C3-C4-C9-C10 -20°, 0.85
- 5: C1-C2-C3-C4 120°; C2-C3-C4-O5 -46°; C3-C4-O5-C6 -72°; C4-O5-C6-C7 176°; C3-C4-C9-C10 -141°, 1.08

**CN(C)[C@@]12CCCC[C@@H]1OCCC2**

- 1: C1-N2-C4-C5 48°; N2 on C4 equatorial; C13 on C4 axial; O10 on C9 equatorial; N2 on C4 axial; C5 on C4 equatorial; C8 on C9 axial, 0.00
- 2: C1-N2-C4-C5 174°, 1.68
- 3: C1-N2-C4-C5 -149°; N2 on C4 equatorial; C13 on C4 axial; O10 on C9 equatorial; N2 on C4 axial; C5 on C4 equatorial; C8 on C9 axial, 2.29
- 4: C1-N2-C4-C5 -79°; N2 on C4 equatorial; C13 on C4 axial; O10 on C9 equatorial; N2 on C4 axial; C5 on C4 equatorial; C8 on C9 axial, 3.75
- 5: C1-N2-C4-C5 42°, 5.21